Bond lengths and angles, calculated (gas phase, atoms numbered as in the SMILES, hydrogens last)

**tetrahydrofuran (C1CCOC1)**

{"bond": "C1-C2", "length_angstrom": 1.526}
{"bond": "C2-C3", "length_angstrom": 1.522}
{"bond": "C3-O4", "length_angstrom": 1.428}
{"bond": "O4-C5", "length_angstrom": 1.428}
{"bond": "C5-C1", "length_angstrom": 1.521}
{"bond": "C1-H6", "length_angstrom": 1.090}
{"bond": "C1-H7", "length_angstrom": 1.088}
{"bond": "C2-H8", "length_angstrom": 1.090}
{"bond": "C2-H9", "length_angstrom": 1.088}
{"bond": "C3-H10", "length_angstrom": 1.089}
{"bond": "C3-H11", "length_angstrom": 1.094}
{"bond": "C5-H12", "length_angstrom": 1.093}
{"bond": "C5-H13", "length_angstrom": 1.089}

{"angle": "C2-C1-C5", "value_degrees": 101.4}
{"angle": "C1-C2-C3", "value_degrees": 101.3}
{"angle": "C2-C3-O4", "value_degrees": 106.2}
{"angle": "C3-O4-C5", "value_degrees": 109.7}
{"angle": "O4-C5-C1", "value_degrees": 106.2}

**c1nnnc2c1COCC2**

{"bond": "C1:N2", "length_angstrom": 1.334}
{"bond": "N2:N3", "length_angstrom": 1.324}
{"bond": "N3:N4", "length_angstrom": 1.319}
{"bond": "N4:C5", "length_angstrom": 1.339}
{"bond": "C5:C6", "length_angstrom": 1.385}
{"bond": "C6-C7", "length_angstrom": 1.504}
{"bond": "C7-O8", "length_angstrom": 1.408}
{"bond": "O8-C9", "length_angstrom": 1.420}
{"bond": "C9-C10", "length_angstrom": 1.519}
{"bond": "C6:C1", "length_angstrom": 1.382}
{"bond": "C10-C5", "length_angstrom": 1.497}
{"bond": "C1-H11", "length_angstrom": 1.083}
{"bond": "C7-H12", "length_angstrom": 1.097}
{"bond": "C7-H13", "length_angstrom": 1.088}
{"bond": "C9-H14", "length_angstrom": 1.086}
{"bond": "C9-H15", "length_angstrom": 1.096}
{"bond": "C10-H16", "length_angstrom": 1.089}
{"bond": "C10-H17", "length_angstrom": 1.091}

{"angle": "N2-C1-C6", "value_degrees": 122.6}
{"angle": "C1-N2-N3", "value_degrees": 119.4}
{"angle": "N2-N3-N4", "value_degrees": 121.4}
{"angle": "N3-N4-C5", "value_degrees": 120.3}
{"angle": "N4-C5-C6", "value_degrees": 121.5}
{"angle": "N4-C5-C10", "value_degrees": 118.0}
{"angle": "C6-C5-C10", "value_degrees": 120.6}
{"angle": "C5-C6-C7", "value_degrees": 120.9}
{"angle": "C5-C6-C1", "value_degrees": 114.8}
{"angle": "C7-C6-C1", "value_degrees": 124.2}
{"angle": "C6-C7-O8", "value_degrees": 112.0}
{"angle": "C7-O8-C9", "value_degrees": 111.2}
{"angle": "O8-C9-C10", "value_degrees": 110.2}
{"angle": "C9-C10-C5", "value_degrees": 109.6}

**COc1ncccc1[C@@H](O)[C@@H](C)c1ccc2csc(P(C)C)c2c1**

{"bond": "C1-O2", "length_angstrom": 1.426}
{"bond": "O2-C3", "length_angstrom": 1.345}
{"bond": "C3:N4", "length_angstrom": 1.320}
{"bond": "N4:C5", "length_angstrom": 1.343}
{"bond": "C5:C6", "length_angstrom": 1.379}
{"bond": "C6:C7", "length_angstrom": 1.397}
{"bond": "C7:C8", "length_angstrom": 1.382}
{"bond": "C8-C9", "length_angstrom": 1.510}
{"bond": "C9-O10", "length_angstrom": 1.424}
{"bond": "C9-C11", "length_angstrom": 1.546}
{"bond": "C11-C12", "length_angstrom": 1.523}
{"bond": "C11-C13", "length_angstrom": 1.509}
{"bond": "C13:C14", "length_angstrom": 1.435}
{"bond": "C14:C15", "length_angstrom": 1.362}
{"bond": "C15:C16", "length_angstrom": 1.426}
{"bond": "C16:C17", "length_angstrom": 1.384}
{"bond": "C17:S18", "length_angstrom": 1.695}
{"bond": "S18:C19", "length_angstrom": 1.712}
{"bond": "C19-P20", "length_angstrom": 1.810}
{"bond": "P20-C21", "length_angstrom": 1.837}
{"bond": "P20-C22", "length_angstrom": 1.840}
{"bond": "C19:C23", "length_angstrom": 1.395}
{"bond": "C23:C24", "length_angstrom": 1.426}
{"bond": "C8:C3", "length_angstrom": 1.412}
{"bond": "C24:C13", "length_angstrom": 1.366}
{"bond": "C23:C16", "length_angstrom": 1.437}
{"bond": "C1-H25", "length_angstrom": 1.089}
{"bond": "C1-H26", "length_angstrom": 1.088}
{"bond": "C1-H27", "length_angstrom": 1.085}
{"bond": "C5-H28", "length_angstrom": 1.082}
{"bond": "C6-H29", "length_angstrom": 1.080}
{"bond": "C7-H30", "length_angstrom": 1.081}
{"bond": "C9-H31", "length_angstrom": 1.092}
{"bond": "O10-H32", "length_angstrom": 0.960}
{"bond": "C11-H33", "length_angstrom": 1.093}
{"bond": "C12-H34", "length_angstrom": 1.089}
{"bond": "C12-H35", "length_angstrom": 1.089}
{"bond": "C12-H36", "length_angstrom": 1.088}
{"bond": "C14-H37", "length_angstrom": 1.083}
{"bond": "C15-H38", "length_angstrom": 1.082}
{"bond": "C17-H39", "length_angstrom": 1.077}
{"bond": "C21-H40", "length_angstrom": 1.090}
{"bond": "C21-H41", "length_angstrom": 1.091}
{"bond": "C21-H42", "length_angstrom": 1.089}
{"bond": "C22-H43", "length_angstrom": 1.091}
{"bond": "C22-H44", "length_angstrom": 1.090}
{"bond": "C22-H45", "length_angstrom": 1.091}
{"bond": "C24-H46", "length_angstrom": 1.082}

{"angle": "C1-O2-C3", "value_degrees": 116.6}
{"angle": "O2-C3-N4", "value_degrees": 119.1}
{"angle": "O2-C3-C8", "value_degrees": 116.6}
{"angle": "N4-C3-C8", "value_degrees": 124.3}
{"angle": "C3-N4-C5", "value_degrees": 117.6}
{"angle": "N4-C5-C6", "value_degrees": 123.4}
{"angle": "C5-C6-C7", "value_degrees": 118.0}
{"angle": "C6-C7-C8", "value_degrees": 120.1}
{"angle": "C7-C8-C9", "value_degrees": 121.9}
{"angle": "C7-C8-C3", "value_degrees": 116.5}
{"angle": "C9-C8-C3", "value_degrees": 121.6}
{"angle": "C8-C9-O10", "value_degrees": 111.5}
{"angle": "C8-C9-C11", "value_degrees": 112.8}
{"angle": "O10-C9-C11", "value_degrees": 106.1}

**COc1ncccc1[C@@H](O)[C@H](C)c1ccc2csc(P(C)C)c2c1**

{"bond": "C1-O2", "length_angstrom": 1.429}
{"bond": "O2-C3", "length_angstrom": 1.356}
{"bond": "C3:N4", "length_angstrom": 1.315}
{"bond": "N4:C5", "length_angstrom": 1.345}
{"bond": "C5:C6", "length_angstrom": 1.378}
{"bond": "C6:C7", "length_angstrom": 1.397}
{"bond": "C7:C8", "length_angstrom": 1.380}
{"bond": "C8-C9", "length_angstrom": 1.508}
{"bond": "C9-O10", "length_angstrom": 1.418}
{"bond": "C9-C11", "length_angstrom": 1.548}
{"bond": "C11-C12", "length_angstrom": 1.524}
{"bond": "C11-C13", "length_angstrom": 1.508}
{"bond": "C13:C14", "length_angstrom": 1.435}
{"bond": "C14:C15", "length_angstrom": 1.364}
{"bond": "C15:C16", "length_angstrom": 1.427}
{"bond": "C16:C17", "length_angstrom": 1.384}
{"bond": "C17:S18", "length_angstrom": 1.695}
{"bond": "S18:C19", "length_angstrom": 1.711}
{"bond": "C19-P20", "length_angstrom": 1.809}
{"bond": "P20-C21", "length_angstrom": 1.836}
{"bond": "P20-C22", "length_angstrom": 1.840}
{"bond": "C19:C23", "length_angstrom": 1.395}
{"bond": "C23:C24", "length_angstrom": 1.424}
{"bond": "C8:C3", "length_angstrom": 1.408}
{"bond": "C24:C13", "length_angstrom": 1.366}
{"bond": "C23:C16", "length_angstrom": 1.436}
{"bond": "C1-H25", "length_angstrom": 1.087}
{"bond": "C1-H26", "length_angstrom": 1.088}
{"bond": "C1-H27", "length_angstrom": 1.085}
{"bond": "C5-H28", "length_angstrom": 1.082}
{"bond": "C6-H29", "length_angstrom": 1.079}
{"bond": "C7-H30", "length_angstrom": 1.082}
{"bond": "C9-H31", "length_angstrom": 1.093}
{"bond": "O10-H32", "length_angstrom": 0.963}
{"bond": "C11-H33", "length_angstrom": 1.092}
{"bond": "C12-H34", "length_angstrom": 1.089}
{"bond": "C12-H35", "length_angstrom": 1.088}
{"bond": "C12-H36", "length_angstrom": 1.090}
{"bond": "C14-H37", "length_angstrom": 1.082}
{"bond": "C15-H38", "length_angstrom": 1.082}
{"bond": "C17-H39", "length_angstrom": 1.077}
{"bond": "C21-H40", "length_angstrom": 1.090}
{"bond": "C21-H41", "length_angstrom": 1.091}
{"bond": "C21-H42", "length_angstrom": 1.089}
{"bond": "C22-H43", "length_angstrom": 1.091}
{"bond": "C22-H44", "length_angstrom": 1.090}
{"bond": "C22-H45", "length_angstrom": 1.091}
{"bond": "C24-H46", "length_angstrom": 1.083}

{"angle": "C1-O2-C3", "value_degrees": 116.2}
{"angle": "O2-C3-N4", "value_degrees": 118.8}
{"angle": "O2-C3-C8", "value_degrees": 116.1}
{"angle": "N4-C3-C8", "value_degrees": 125.0}
{"angle": "C3-N4-C5", "value_degrees": 117.3}
{"angle": "N4-C5-C6", "value_degrees": 123.2}
{"angle": "C5-C6-C7", "value_degrees": 118.1}
{"angle": "C6-C7-C8", "value_degrees": 120.3}
{"angle": "C7-C8-C9", "value_degrees": 121.8}
{"angle": "C7-C8-C3", "value_degrees": 116.1}
{"angle": "C9-C8-C3", "value_degrees": 122.0}
{"angle": "C8-C9-O10", "value_degrees": 112.4}
{"angle": "C8-C9-C11", "value_degrees": 112.5}
{"angle": "O10-C9-C11", "value_degrees": 110.7}

**CP(C)[C@@H]1CN(C(F)F)[C@@]2(S)[C@@H](CN)c3nnoc3[C@@]12Br**

{"bond": "C1-P2", "length_angstrom": 1.840}
{"bond": "P2-C3", "length_angstrom": 1.837}
{"bond": "P2-C4", "length_angstrom": 1.858}
{"bond": "C4-C5", "length_angstrom": 1.516}
{"bond": "C5-N6", "length_angstrom": 1.464}
{"bond": "N6-C7", "length_angstrom": 1.412}
{"bond": "C7-F8", "length_angstrom": 1.362}
{"bond": "C7-F9", "length_angstrom": 1.366}
{"bond": "N6-C10", "length_angstrom": 1.455}
{"bond": "C10-S11", "length_angstrom": 1.843}
{"bond": "C10-C12", "length_angstrom": 1.589}
{"bond": "C12-C13", "length_angstrom": 1.522}
{"bond": "C13-N14", "length_angstrom": 1.464}
{"bond": "C12-C15", "length_angstrom": 1.487}
{"bond": "C15:N16", "length_angstrom": 1.371}
{"bond": "N16:N17", "length_angstrom": 1.245}
{"bond": "N17:O18", "length_angstrom": 1.519}
{"bond": "O18:C19", "length_angstrom": 1.311}
{"bond": "C19-C20", "length_angstrom": 1.476}
{"bond": "C20-Br21", "length_angstrom": 1.959}
{"bond": "C20-C4", "length_angstrom": 1.544}
{"bond": "C20-C10", "length_angstrom": 1.614}
{"bond": "C19:C15", "length_angstrom": 1.342}
{"bond": "C1-H22", "length_angstrom": 1.090}
{"bond": "C1-H23", "length_angstrom": 1.089}
{"bond": "C1-H24", "length_angstrom": 1.092}
{"bond": "C3-H25", "length_angstrom": 1.090}
{"bond": "C3-H26", "length_angstrom": 1.089}
{"bond": "C3-H27", "length_angstrom": 1.091}
{"bond": "C4-H28", "length_angstrom": 1.094}
{"bond": "C5-H29", "length_angstrom": 1.087}
{"bond": "C5-H30", "length_angstrom": 1.095}
{"bond": "C7-H31", "length_angstrom": 1.085}
{"bond": "S11-H32", "length_angstrom": 1.341}
{"bond": "C12-H33", "length_angstrom": 1.093}
{"bond": "C13-H34", "length_angstrom": 1.094}
{"bond": "C13-H35", "length_angstrom": 1.090}
{"bond": "N14-H36", "length_angstrom": 1.012}
{"bond": "N14-H37", "length_angstrom": 1.012}

{"angle": "C1-P2-C3", "value_degrees": 98.5}
{"angle": "C1-P2-C4", "value_degrees": 96.5}
{"angle": "C3-P2-C4", "value_degrees": 98.7}
{"angle": "P2-C4-C5", "value_degrees": 113.3}
{"angle": "P2-C4-C20", "value_degrees": 118.5}
{"angle": "C5-C4-C20", "value_degrees": 102.7}
{"angle": "C4-C5-N6", "value_degrees": 102.5}
{"angle": "C5-N6-C7", "value_degrees": 114.6}
{"angle": "C5-N6-C10", "value_degrees": 108.7}
{"angle": "C7-N6-C10", "value_degrees": 119.7}
{"angle": "N6-C7-F8", "value_degrees": 108.9}
{"angle": "N6-C7-F9", "value_degrees": 112.4}
{"angle": "F8-C7-F9", "value_degrees": 104.8}
{"angle": "N6-C10-S11", "value_degrees": 113.9}

**CP(C)[C@@H]1CN(C(F)F)[C@@]2(S)[C@H](CN)c3nnoc3[C@@]12Br**

{"bond": "C1-P2", "length_angstrom": 1.841}
{"bond": "P2-C3", "length_angstrom": 1.837}
{"bond": "P2-C4", "length_angstrom": 1.859}
{"bond": "C4-C5", "length_angstrom": 1.528}
{"bond": "C5-N6", "length_angstrom": 1.461}
{"bond": "N6-C7", "length_angstrom": 1.401}
{"bond": "C7-F8", "length_angstrom": 1.373}
{"bond": "C7-F9", "length_angstrom": 1.353}
{"bond": "N6-C10", "length_angstrom": 1.454}
{"bond": "C10-S11", "length_angstrom": 1.841}
{"bond": "C10-C12", "length_angstrom": 1.575}
{"bond": "C12-C13", "length_angstrom": 1.525}
{"bond": "C13-N14", "length_angstrom": 1.459}
{"bond": "C12-C15", "length_angstrom": 1.491}
{"bond": "C15:N16", "length_angstrom": 1.372}
{"bond": "N16:N17", "length_angstrom": 1.245}
{"bond": "N17:O18", "length_angstrom": 1.520}
{"bond": "O18:C19", "length_angstrom": 1.310}
{"bond": "C19-C20", "length_angstrom": 1.478}
{"bond": "C20-Br21", "length_angstrom": 1.963}
{"bond": "C20-C4", "length_angstrom": 1.548}
{"bond": "C20-C10", "length_angstrom": 1.593}
{"bond": "C19:C15", "length_angstrom": 1.345}
{"bond": "C1-H22", "length_angstrom": 1.089}
{"bond": "C1-H23", "length_angstrom": 1.090}
{"bond": "C1-H24", "length_angstrom": 1.092}
{"bond": "C3-H25", "length_angstrom": 1.091}
{"bond": "C3-H26", "length_angstrom": 1.088}
{"bond": "C3-H27", "length_angstrom": 1.090}
{"bond": "C4-H28", "length_angstrom": 1.093}
{"bond": "C5-H29", "length_angstrom": 1.086}
{"bond": "C5-H30", "length_angstrom": 1.095}
{"bond": "C7-H31", "length_angstrom": 1.086}
{"bond": "S11-H32", "length_angstrom": 1.339}
{"bond": "C12-H33", "length_angstrom": 1.090}
{"bond": "C13-H34", "length_angstrom": 1.089}
{"bond": "C13-H35", "length_angstrom": 1.096}
{"bond": "N14-H36", "length_angstrom": 1.013}
{"bond": "N14-H37", "length_angstrom": 1.011}

{"angle": "C1-P2-C3", "value_degrees": 98.2}
{"angle": "C1-P2-C4", "value_degrees": 96.5}
{"angle": "C3-P2-C4", "value_degrees": 99.1}
{"angle": "P2-C4-C5", "value_degrees": 111.5}
{"angle": "P2-C4-C20", "value_degrees": 118.1}
{"angle": "C5-C4-C20", "value_degrees": 103.6}
{"angle": "C4-C5-N6", "value_degrees": 103.0}
{"angle": "C5-N6-C7", "value_degrees": 116.6}
{"angle": "C5-N6-C10", "value_degrees": 108.8}
{"angle": "C7-N6-C10", "value_degrees": 120.2}
{"angle": "N6-C7-F8", "value_degrees": 113.2}
{"angle": "N6-C7-F9", "value_degrees": 109.5}
{"angle": "F8-C7-F9", "value_degrees": 104.9}
{"angle": "N6-C10-S11", "value_degrees": 113.8}